Computed electron affinities of radicals (gas phase, 298.15 K, machine-learned potential, ±0.4 kcal/mol):

radical: anion; electron affinity (kcal/mol)
CC1CCC([O])C1: CC1CCC([O-])C1; 43.7
CCC1CCC([S])C1: CCC1CCC([S-])C1; 48.6